Computed geometry (isolated molecules, Å, at the energy minimum):

21
C7H10N2O2
O 1.25 -0.53 -2.57
C -0.64 0.03 1.26
C 2.26 0.42 -2.27
H 0.47 -2.27 -1.97
C -2.86 1.25 1.50
N 1.28 -1.05 0.85
O -1.35 0.87 3.31
C -1.60 0.73 2.13
H 0.81 -0.38 2.72
H -3.48 1.72 2.26
H 2.28 1.13 -3.09
C 1.13 -1.51 -1.56
H 2.10 -1.97 -1.35
C 0.58 -0.96 -0.29
H -1.39 -0.05 -0.82
C -0.63 -0.28 -0.09
H -2.61 1.98 0.72
H 3.23 -0.07 -2.18
H 2.04 0.95 -1.34
N 0.51 -0.45 1.76
H -3.40 0.44 1.02

Structure: COCc1cc(C(C)=O)[nH]n1